Conformers of C=Cc1ccnc(S)n1 (calculated, isolated molecules, atoms numbered as in the SMILES, hydrogens last, ±0.004 eV)

| conformer | shape | energy above the lowest (eV) |
| --- | --- | --- |
| 1 | C1-C2-C3-C4 -180°; N6-C7-S8-H15 0° | 0.000 |
| 2 | C1-C2-C3-C4 -179°; N6-C7-S8-H15 179° | 0.007 |
| 3 | C1-C2-C3-C4 -1°; N6-C7-S8-H15 0° | 0.033 |
| 4 | C1-C2-C3-C4 1°; N6-C7-S8-H15 180° | 0.037 |